## Molecules in contact (calculated, gas phase, best geometry found, against the relaxed molecules far apart, machine-learned potential, ±0.1 kcal/mol)

{"pair": "CP(C)BCBr with thiophene, c1ccsc1", "interaction_energy_kcal_per_mol": -4.6}
{"pair": "C#C/C=N/N with tetrahydrofuran, C1CCOC1", "interaction_energy_kcal_per_mol": -7.7}
{"pair": "C[C@@H](C#N)CF with methylamine, CN", "interaction_energy_kcal_per_mol": -5.3}
{"pair": "C/C=C(/C)O with uracil, O=c1cc[nH]c(=O)[nH]1", "interaction_energy_kcal_per_mol": -8.4}

24
CP(C)BCBr and c1ccsc1, interaction energy -4.6 kcal/mol
C 0.4302 1.3319 -2.0535
P 1.0352 -0.3583 -1.7054
C -0.4601 -1.3793 -1.4781
B 2.1459 -0.4077 -0.2522
C 3.1705 0.7541 0.0270
Br 2.4031 1.6056 1.6295
H 0.0283 1.3874 -3.0632
H 1.2567 2.0364 -1.9762
H -0.3459 1.6151 -1.3437
H -1.1618 -0.9106 -0.7902
H -0.9462 -1.5435 -2.4381
H -0.1593 -2.3444 -1.0739
H 2.2263 -1.4207 0.3713
H 3.2357 1.5456 -0.7127
H 4.1653 0.4431 0.3283
C -0.9523 -0.2786 1.9511
C -2.0327 -1.2033 1.9146
C -3.1493 -0.6786 1.3271
S -2.8931 0.9367 0.8226
C -1.2795 0.9248 1.3926
H 0.0222 -0.4899 2.3633
H -1.9837 -2.2082 2.3039
H -4.1028 -1.1523 1.1673
H -0.6529 1.7946 1.2887

22
C#C/C=N/N and C1CCOC1, interaction energy -7.7 kcal/mol
C 0.4611 4.2925 -0.5586
C 0.0744 3.3016 -1.1305
C -0.4173 2.1777 -1.8525
N -0.1779 0.9851 -1.4382
N -0.6237 -0.0426 -2.2075
H 0.8125 5.1521 -0.0448
H -0.9906 2.3650 -2.7611
H -1.4109 0.1748 -2.8070
H -0.7406 -0.8751 -1.6411
C -0.0694 -1.1911 2.1285
C 1.1860 -0.9098 1.3076
C 1.0021 -1.8559 0.1320
O -0.4171 -1.9714 -0.0680
C -1.1080 -1.3675 1.0341
H -0.3257 -0.3886 2.8162
H 0.0433 -2.1154 2.6960
H 1.1818 0.1207 0.9550
H 2.1093 -1.0994 1.8503
H 1.4482 -1.4840 -0.7891
H 1.4012 -2.8493 0.3479
H -1.5057 -0.3993 0.7176
H -1.9331 -2.0199 1.3132

19
C[C@@H](C#N)CF and CN, interaction energy -5.3 kcal/mol
C 2.4239 0.9847 0.2192
C 0.9976 0.4453 0.3012
C 0.9841 -1.0160 0.1922
N 0.9817 -2.1704 0.1215
C 0.3062 0.8385 1.5996
F 0.2745 2.2210 1.6742
H 3.0295 0.5842 1.0308
H 2.8877 0.7088 -0.7246
H 2.4032 2.0679 0.3007
H 0.3949 0.8326 -0.5219
H 0.8599 0.4685 2.4625
H -0.7159 0.4695 1.6078
C -2.0293 -0.7710 -1.7270
N -2.0748 -0.8670 -0.2674
H -0.9933 -0.8401 -2.0547
H -2.5956 -1.5453 -2.2502
H -2.4139 0.1995 -2.0345
H -1.6846 -1.7541 0.0239
H -3.0358 -0.8565 0.0468